Vibrations, computed (isolated molecules, harmonic):

**C=CCC[C@](O)(C#N)COC, C8H13NO2**

Frequencies (harmonic, cm-1): 53, 62, 87, 94, 108, 161, 180, 186, 215, 232, 276, 340, 384, 414, 448, 472, 534, 561, 592, 716, 745, 798, 927, 930, 939, 983, 1025, 1026, 1039, 1093, 1129, 1146, 1164, 1188, 1208, 1234, 1242, 1294, 1315, 1332, 1351, 1383, 1423, 1437, 1459, 1481, 1483, 1493, 1502, 1507, 1521, 1695, 2283, 2998, 3010, 3033, 3045, 3049, 3072, 3074, 3100, 3150, 3154, 3159, 3241, 3776
Zero-point energy: 126.9 kcal/mol
Entropy at 298.15 K (vibrations below 60 cm^-1 counted as 60): 469.4 J/(mol K)
Rotational constants (GHz): 1.959, 0.556, 0.497

**c1ncc(CN[C@H]2C[C@@H]3CCCCC[C@H]32)cn1, C14H21N3**

Frequencies (harmonic, cm-1): 20, 28, 40, 84, 110, 139, 166, 199, 221, 263, 277, 319, 333, 353, 387, 406, 409, 472, 485, 500, 557, 638, 647, 704, 736, 744, 797, 800, 840, 846, 865, 878, 917, 923, 938, 948, 957, 983, 997, 1014, 1033, 1045, 1053, 1060, 1066, 1097, 1108, 1114, 1131, 1141, 1162, 1190, 1197, 1204, 1213, 1230, 1233, 1241, 1258, 1266, 1269, 1283, 1285, 1311, 1313, 1339, 1365, 1369, 1374, 1379, 1387, 1390, 1399, 1404, 1420, 1447, 1470, 1480, 1486, 1488, 1490, 1496, 1499, 1507, 1517, 1609, 1637, 2960, 2970, 3005, 3016, 3019, 3025, 3027, 3032, 3049, 3055, 3060, 3062, 3064, 3069, 3073, 3081, 3116, 3157, 3174, 3193, 3501
Zero-point energy: 211.7 kcal/mol
Entropy at 298.15 K (vibrations below 60 cm^-1 counted as 60): 514.3 J/(mol K)
Rotational constants (GHz): 1.107, 0.194, 0.188

**NC(=O)[C@H]1CNCN[C@H]2NC[C@@](S)(Cl)C[C@@H]2C1, C10H19ClN4OS**

Frequencies (harmonic, cm-1): 30, 48, 60, 90, 130, 145, 161, 186, 203, 220, 230, 236, 267, 286, 309, 318, 335, 359, 373, 406, 419, 445, 487, 510, 531, 551, 577, 594, 605, 660, 691, 729, 783, 795, 820, 854, 866, 887, 904, 920, 936, 962, 998, 1006, 1039, 1068, 1076, 1087, 1122, 1142, 1148, 1154, 1170, 1181, 1208, 1221, 1230, 1244, 1245, 1282, 1291, 1309, 1323, 1344, 1355, 1357, 1370, 1381, 1389, 1395, 1405, 1412, 1432, 1473, 1483, 1484, 1488, 1493, 1503, 1511, 1543, 1628, 1756, 2703, 2904, 2963, 3010, 3022, 3038, 3050, 3052, 3063, 3076, 3088, 3095, 3110, 3115, 3490, 3528, 3563, 3609, 3750
Zero-point energy: 191.4 kcal/mol
Entropy at 298.15 K (vibrations below 60 cm^-1 counted as 60): 549.2 J/(mol K)
Rotational constants (GHz): 0.585, 0.264, 0.210

**CCO[C@H]1C[C@@H](C)C[C@H](COc2ccncc2)[C@H]2CCCC[C@H]2C1, C21H33NO2**

Frequencies (harmonic, cm-1): 16, 23, 39, 50, 56, 71, 89, 105, 108, 132, 143, 172, 192, 206, 234, 240, 249, 252, 268, 287, 294, 343, 350, 380, 396, 406, 416, 432, 447, 456, 471, 484, 521, 534, 542, 554, 574, 629, 669, 682, 746, 792, 815, 823, 828, 835, 851, 852, 857, 873, 889, 906, 908, 919, 934, 952, 958, 970, 987, 996, 1001, 1004, 1015, 1019, 1040, 1055, 1064, 1075, 1078, 1089, 1094, 1110, 1115, 1118, 1128, 1140, 1148, 1163, 1168, 1180, 1183, 1191, 1206, 1230, 1237, 1248, 1256, 1268, 1271, 1285, 1294, 1301, 1304, 1310, 1312, 1319, 1328, 1348, 1354, 1363, 1364, 1371, 1375, 1378, 1387, 1390, 1392, 1398, 1403, 1407, 1412, 1414, 1418, 1421, 1442, 1450, 1481, 1491, 1491, 1492, 1496, 1502, 1504, 1508, 1508, 1509, 1515, 1525, 1535, 1538, 1620, 1643, 2956, 2981, 3006, 3008, 3012, 3012, 3013, 3019, 3020, 3023, 3025, 3027, 3034, 3036, 3042, 3048, 3049, 3066, 3067, 3073, 3073, 3079, 3081, 3083, 3094, 3106, 3108, 3128, 3134, 3169, 3176, 3212, 3225
Zero-point energy: 322.5 kcal/mol
Entropy at 298.15 K (vibrations below 60 cm^-1 counted as 60): 665.6 J/(mol K)
Rotational constants (GHz): 0.405, 0.114, 0.095

**CCO[C@H]1C[C@@H](C)C[C@H](COc2ccncc2)[C@H]2CCCC[C@@H]2C1, C21H33NO2**

Frequencies (harmonic, cm-1): 19, 33, 38, 38, 45, 68, 70, 104, 116, 138, 162, 182, 186, 197, 230, 232, 242, 250, 254, 279, 292, 322, 338, 362, 388, 398, 411, 429, 454, 471, 500, 511, 532, 539, 543, 553, 598, 616, 635, 671, 746, 776, 805, 817, 822, 830, 841, 853, 856, 867, 877, 895, 917, 927, 936, 951, 968, 970, 977, 999, 1002, 1006, 1016, 1035, 1042, 1057, 1070, 1074, 1086, 1088, 1100, 1110, 1114, 1131, 1137, 1143, 1149, 1156, 1167, 1189, 1190, 1208, 1211, 1216, 1231, 1236, 1260, 1264, 1268, 1274, 1283, 1299, 1303, 1310, 1318, 1321, 1332, 1347, 1352, 1360, 1363, 1366, 1370, 1373, 1380, 1386, 1387, 1393, 1402, 1406, 1413, 1417, 1421, 1425, 1443, 1450, 1483, 1490, 1492, 1496, 1500, 1501, 1505, 1508, 1510, 1515, 1524, 1525, 1534, 1538, 1619, 1642, 2972, 2986, 2989, 3000, 3006, 3016, 3018, 3027, 3028, 3030, 3031, 3040, 3043, 3045, 3047, 3048, 3058, 3067, 3078, 3081, 3082, 3087, 3093, 3105, 3110, 3110, 3111, 3128, 3134, 3169, 3175, 3210, 3225
Zero-point energy: 322.6 kcal/mol
Entropy at 298.15 K (vibrations below 60 cm^-1 counted as 60): 667.8 J/(mol K)
Rotational constants (GHz): 0.447, 0.113, 0.095